Geometry, computed (isolated molecules, Å, at the energy minimum):

**C[C@]12C[C@H](CO)C[C@@H]3SCC[C@@H]3[C@@H]1OC[C@@H]2C=O, C14H22O3S**

Rotational constants (GHz): 0.486, 0.313, 0.213

40
C14H22O3S
C -0.525 -1.455 -1.211
C -0.924 -0.127 -0.560
C -0.198 1.052 -1.238
C 0.954 1.696 -0.464
C 1.678 2.680 -1.367
O 0.739 3.629 -1.853
C 1.966 0.699 0.113
C 1.646 0.287 1.548
S 3.032 -0.661 2.279
C 2.066 -2.190 2.504
C 0.885 -2.056 1.557
C 0.417 -0.612 1.731
C -0.825 -0.153 0.978
O -1.890 -1.002 1.397
C -2.978 -0.871 0.479
C -2.469 0.027 -0.639
C -3.037 -0.255 -1.999
O -3.851 -1.114 -2.240
H -0.947 -2.309 -0.683
H -0.880 -1.486 -2.243
H 0.555 -1.568 -1.246
H -0.909 1.843 -1.477
H 0.196 0.706 -2.199
H 0.538 2.282 0.362
H 2.469 3.178 -0.798
H 2.144 2.136 -2.196
H 1.205 4.269 -2.393
H 2.959 1.157 0.123
H 2.055 -0.185 -0.522
H 1.526 1.196 2.140
H 1.736 -2.265 3.539
H 2.703 -3.040 2.272
H 0.088 -2.758 1.796
H 1.224 -2.248 0.542
H 0.129 -0.527 2.785
H -1.035 0.874 1.317
H -3.251 -1.857 0.106
H -3.840 -0.442 0.990
H -2.696 1.076 -0.420
H -2.654 0.393 -2.809

**CC(C)(C)[C@]1(F)S[C@H](O)[C@@H]2CC[C@@H](CO)C[C@]2(C)[C@@H]1[N+](=O)[O-], C15H26FNO4S**

Rotational constants (GHz): 0.454, 0.208, 0.187

48
C15H26FNO4S
C 0.449 -3.346 1.689
C -0.242 -3.249 0.325
C 0.695 -3.811 -0.749
C -1.503 -4.121 0.357
C -0.683 -1.776 0.063
F -1.583 -1.467 1.106
S -1.581 -1.671 -1.490
C -1.498 0.100 -1.903
O -0.589 0.345 -2.943
C -1.337 1.015 -0.680
C -1.442 2.461 -1.220
C -0.736 3.520 -0.389
C 0.762 3.210 -0.271
C 1.360 3.923 0.927
O 2.771 3.755 0.887
C 1.074 1.698 -0.303
C -0.072 0.798 0.192
C -0.399 1.154 1.656
C 0.401 -0.696 0.272
N 1.624 -0.966 -0.562
O 2.662 -1.162 0.048
O 1.543 -0.979 -1.784
H 1.417 -2.846 1.695
H -0.173 -2.933 2.482
H 0.626 -4.397 1.914
H 0.285 -3.686 -1.749
H 0.816 -4.877 -0.560
H 1.689 -3.370 -0.722
H -2.212 -3.771 1.104
H -1.212 -5.141 0.607
H -2.003 -4.145 -0.610
H -2.484 0.307 -2.324
H 0.226 -0.126 -2.728
H -2.199 0.806 -0.042
H -2.497 2.709 -1.338
H -1.000 2.475 -2.217
H -0.863 4.492 -0.868
H -1.196 3.614 0.596
H 1.257 3.638 -1.146
H 0.952 3.520 1.859
H 1.096 4.984 0.874
H 3.153 4.189 1.650
H 1.975 1.514 0.286
H 1.311 1.430 -1.332
H -0.833 2.144 1.736
H 0.513 1.135 2.254
H -1.107 0.447 2.078
H 0.784 -0.850 1.275

**C[C@]12C[C@H](CO)NC[C@H]1CC[C@H]1OC[C@@H]1CN2, C13H24N2O2**

Rotational constants (GHz): 1.014, 0.272, 0.258

41
C13H24N2O2
C 1.511 0.954 1.387
C 0.904 0.151 0.239
C 2.029 -0.249 -0.736
C 1.507 -0.992 -1.972
C 2.624 -1.305 -2.953
O 3.209 -0.135 -3.515
N 0.456 -0.274 -2.682
C -0.589 0.233 -1.798
C -0.042 1.041 -0.622
C -1.097 1.962 0.019
C -2.429 1.401 0.517
C -2.261 0.601 1.772
O -3.489 0.258 2.457
C -2.933 -1.039 2.779
C -1.877 -0.874 1.684
C -0.443 -1.273 1.900
N 0.335 -1.142 0.672
H 1.966 1.871 1.009
H 2.284 0.368 1.888
H 0.767 1.237 2.130
H 2.549 0.662 -1.046
H 2.757 -0.874 -0.206
H 1.089 -1.948 -1.647
H 2.208 -1.857 -3.792
H 3.385 -1.923 -2.469
H 3.785 0.260 -2.860
H 0.888 0.502 -3.172
H -1.260 0.854 -2.394
H -1.165 -0.617 -1.428
H 0.658 1.761 -1.065
H -0.635 2.527 0.834
H -1.330 2.702 -0.751
H -2.921 0.793 -0.245
H -3.092 2.241 0.735
H -1.604 1.137 2.473
H -2.515 -1.043 3.791
H -3.664 -1.837 2.674
H -2.236 -1.297 0.745
H -0.406 -2.330 2.169
H -0.029 -0.716 2.752
H 1.104 -1.795 0.727

**C[C@]12C[C@H](N)CCC[C@]1(C(N)=O)[C@@H](C#N)[C@H](F)O2, C12H18FN3O2**

Rotational constants (GHz): 0.652, 0.390, 0.327

36
C12H18FN3O2
C 0.241 1.413 -1.717
C 0.618 0.237 -0.818
C 0.013 -1.051 -1.375
C -1.313 -1.514 -0.767
N -1.866 -2.498 -1.703
C -2.356 -0.418 -0.550
C -2.217 0.334 0.774
C -0.968 1.194 0.981
C 0.372 0.519 0.689
C 0.551 -0.705 1.616
N 1.549 -1.570 1.311
O -0.132 -0.835 2.612
C 1.560 1.485 0.961
C 2.046 1.515 2.336
N 2.458 1.542 3.415
C 2.646 1.042 -0.043
F 3.055 2.140 -0.771
O 2.070 0.096 -0.867
H -0.835 1.485 -1.840
H 0.688 1.233 -2.693
H 0.615 2.366 -1.350
H 0.741 -1.855 -1.264
H -0.150 -0.918 -2.446
H -1.108 -1.962 0.213
H -1.192 -3.233 -1.882
H -2.678 -2.944 -1.295
H -2.383 0.252 -1.411
H -3.333 -0.909 -0.534
H -3.081 0.989 0.891
H -2.265 -0.393 1.584
H -0.956 1.519 2.021
H -1.026 2.094 0.366
H 1.727 -2.313 1.962
H 2.108 -1.463 0.484
H 1.260 2.499 0.697
H 3.541 0.625 0.413

**CC(C)(c1cccc(CN)n1)N1CN[C@]2(C)C[C@H](O)C[C@@H]2C1, C17H28N4O**

Rotational constants (GHz): 0.592, 0.159, 0.146

50
C17H28N4O
C 0.354 1.066 -2.373
C -0.531 0.415 -1.306
C -1.973 0.896 -1.502
C -0.569 -1.105 -1.473
C -0.959 -1.927 -0.411
C -1.050 -3.291 -0.626
C -0.754 -3.798 -1.887
C -0.376 -2.913 -2.887
C -0.028 -3.380 -4.281
N -0.713 -2.669 -5.354
N -0.289 -1.591 -2.682
N -0.087 0.698 0.072
C 1.311 0.324 0.307
N 1.641 0.276 1.711
C 1.395 1.549 2.405
C 2.545 2.505 2.130
C 1.226 1.263 3.896
C -0.195 0.730 4.055
O -0.136 -0.698 3.942
C -0.994 1.374 2.905
C 0.018 2.141 2.033
C -0.284 2.061 0.539
H -0.078 0.929 -3.361
H 1.352 0.632 -2.391
H 0.436 2.135 -2.176
H -2.362 0.473 -2.428
H -2.027 1.981 -1.582
H -2.604 0.567 -0.676
H -1.165 -1.485 0.552
H -1.350 -3.953 0.175
H -0.814 -4.858 -2.093
H 1.045 -3.252 -4.428
H -0.239 -4.445 -4.372
H -0.563 -1.676 -5.219
H -1.712 -2.812 -5.269
H 1.488 -0.659 -0.126
H 1.992 1.032 -0.183
H 1.087 -0.450 2.151
H 2.393 3.447 2.659
H 2.638 2.730 1.068
H 3.481 2.059 2.462
H 1.967 0.561 4.275
H 1.320 2.200 4.447
H -0.610 0.985 5.032
H -1.033 -1.033 3.976
H -1.472 0.589 2.317
H -1.775 2.036 3.279
H 0.013 3.196 2.320
H 0.358 2.778 0.001
H -1.317 2.364 0.375

**CC(C)(c1cccc(CN)n1)N1CN[C@]2(C)C[C@@H](O)C[C@@H]2C1, C17H28N4O**

Rotational constants (GHz): 0.605, 0.146, 0.138

50
C17H28N4O
C -2.307 -1.183 0.493
C -1.030 -1.093 -0.351
C -0.691 -2.493 -0.874
C -1.257 -0.227 -1.591
C -0.194 0.439 -2.208
C -0.440 1.141 -3.376
C -1.730 1.159 -3.895
C -2.729 0.470 -3.220
C -4.161 0.454 -3.695
N -5.122 0.970 -2.725
N -2.492 -0.211 -2.090
N 0.120 -0.539 0.383
C -0.158 0.759 0.976
N 1.102 1.391 1.330
C 1.824 0.679 2.396
C 1.153 0.785 3.761
C 3.256 1.199 2.416
C 3.941 0.582 1.199
O 5.288 0.291 1.570
C 3.114 -0.673 0.854
C 2.006 -0.768 1.911
C 0.718 -1.399 1.394
H -2.688 -0.197 0.755
H -3.087 -1.699 -0.059
H -2.102 -1.736 1.411
H -1.452 -2.789 -1.595
H 0.280 -2.491 -1.370
H -0.682 -3.229 -0.072
H 0.785 0.407 -1.754
H 0.361 1.670 -3.874
H -1.961 1.700 -4.802
H -4.438 -0.576 -3.923
H -4.250 1.028 -4.617
H -4.991 0.469 -1.854
H -4.909 1.940 -2.524
H -0.831 0.651 1.845
H -0.662 1.387 0.243
H 0.930 2.346 1.622
H 1.097 1.830 4.073
H 0.142 0.381 3.755
H 1.726 0.240 4.511
H 3.767 0.828 3.307
H 3.303 2.289 2.429
H 3.939 1.279 0.361
H 5.748 -0.027 0.791
H 3.754 -1.556 0.859
H 2.663 -0.575 -0.132
H 2.357 -1.358 2.762
H 0.957 -2.365 0.954
H 0.032 -1.580 2.238